Computed conformers (isolated molecules, atoms numbered as in the SMILES, hydrogens last, ±0.4 kJ/mol)

CC(=O)N/C=N\OC(=O)CBr:

conformer	shape	ΔE (kJ/mol)
1	C1-C2-N4-C5 178°; C2-N4-C5-N6 179°; C5-N6-O7-C8 175°; N6-O7-C8-O9 175°; O7-C8-C10-Br11 -77°	0.0
2	C1-C2-N4-C5 180°; C2-N4-C5-N6 180°; C5-N6-O7-C8 -159°; N6-O7-C8-O9 2°; O7-C8-C10-Br11 -55°	2.3
3	C1-C2-N4-C5 -1°; C2-N4-C5-N6 179°; C5-N6-O7-C8 175°; N6-O7-C8-O9 175°; O7-C8-C10-Br11 -77°	10.4
4	C1-C2-N4-C5 -179°; C2-N4-C5-N6 -180°; C5-N6-O7-C8 180°; N6-O7-C8-O9 0°; O7-C8-C10-Br11 179°	11.1
5	C1-C2-N4-C5 0°; C2-N4-C5-N6 -180°; C5-N6-O7-C8 180°; N6-O7-C8-O9 0°; O7-C8-C10-Br11 -179°	16.1

CC(=O)N/C=N/OC(=O)CC(C)(C)C:

conformer	shape	ΔE (kJ/mol)
1	C1-C2-N4-C5 178°; C2-N4-C5-N6 180°; C5-N6-O7-C8 172°; N6-O7-C8-O9 -4°; O7-C8-C10-C11 -103°	0.0
2	C1-C2-N4-C5 -177°; C2-N4-C5-N6 -180°; C5-N6-O7-C8 180°; N6-O7-C8-O9 -2°; O7-C8-C10-C11 -103°	0.1
3	C1-C2-N4-C5 178°; C2-N4-C5-N6 -178°; C5-N6-O7-C8 -168°; N6-O7-C8-O9 1°; O7-C8-C10-C11 -101°	0.2
4	C1-C2-N4-C5 -178°; C2-N4-C5-N6 179°; C5-N6-O7-C8 175°; N6-O7-C8-O9 -1°; O7-C8-C10-C11 -177°	1.9
5	C1-C2-N4-C5 -179°; C2-N4-C5-N6 180°; C5-N6-O7-C8 180°; N6-O7-C8-O9 2°; O7-C8-C10-C11 -137°	2.6

CC(=O)N/C=N\OC(=O)CC(C)(C)C:

conformer	shape	ΔE (kJ/mol)
1	C1-C2-N4-C5 -178°; C2-N4-C5-N6 -180°; C5-N6-O7-C8 -180°; N6-O7-C8-O9 180°; O7-C8-C10-C11 179°	0.0
2	C1-C2-N4-C5 178°; C2-N4-C5-N6 -179°; C5-N6-O7-C8 174°; N6-O7-C8-O9 -5°; O7-C8-C10-C11 -101°	3.5
3	C1-C2-N4-C5 -178°; C2-N4-C5-N6 -179°; C5-N6-O7-C8 162°; N6-O7-C8-O9 -2°; O7-C8-C10-C11 94°	3.5
4	C1-C2-N4-C5 -177°; C2-N4-C5-N6 -180°; C5-N6-O7-C8 -177°; N6-O7-C8-O9 5°; O7-C8-C10-C11 102°	3.6
5	C1-C2-N4-C5 -179°; C2-N4-C5-N6 -180°; C5-N6-O7-C8 -180°; N6-O7-C8-O9 1°; O7-C8-C10-C11 -174°	5.6